Calculated effects of one substituent (gas phase, 298.15 K, machine-learned potential, ±0.6 kcal/mol)

Bond dissociation enthalpy:

substituent,molecule,product,bond dissociation enthalpy (kcal/mol)
acetoxy,CC(=O)Oc1nc2ccc(S(C)(=O)=O)cc2[nH]1,CC(=O)Oc1nc2[c]cc(S(C)(=O)=O)cc2[nH]1 + [H],115.2
carbamoyl,CS(=O)(=O)c1ccc2nc(C(N)=O)[nH]c2c1,CS(=O)(=O)c1c[c]c2nc(C(N)=O)[nH]c2c1 + [H],115.1
carboxy,CS(=O)(=O)c1ccc2nc(C(=O)O)[nH]c2c1,CS(=O)(=O)c1c[c]c2nc(C(=O)O)[nH]c2c1 + [H],115.4
cyano,CS(=O)(=O)c1ccc2nc(C#N)[nH]c2c1,CS(=O)(=O)c1c[c]c2nc(C#N)[nH]c2c1 + [H],115.6
ethynyl,C#Cc1nc2ccc(S(C)(=O)=O)cc2[nH]1,C#Cc1nc2[c]cc(S(C)(=O)=O)cc2[nH]1 + [H],115.3
vinyl,C=Cc1nc2ccc(S(C)(=O)=O)cc2[nH]1,C=Cc1nc2[c]cc(S(C)(=O)=O)cc2[nH]1 + [H],115.1
dimethylamino,CN(C)c1nc2ccc(S(C)(=O)=O)cc2[nH]1,CN(C)c1nc2[c]cc(S(C)(=O)=O)cc2[nH]1 + [H],114.9
bromo,CS(=O)(=O)c1ccc2nc(Br)[nH]c2c1,CS(=O)(=O)c1c[c]c2nc(Br)[nH]c2c1 + [H],115.4

Deprotonation enthalpy:

substituent,molecule,product,deprotonation enthalpy (kcal/mol)
propargyl,C#CCC(=O)CC(=O)c1ccc(Cl)cc1,C#CCC(=O)[CH-]C(=O)c1ccc(Cl)cc1,330.3
isopropyl,CC(C)C(=O)CC(=O)c1ccc(Cl)cc1,CC(C)C(=O)[CH-]C(=O)c1ccc(Cl)cc1,333.2
methylthio,CSC(=O)CC(=O)c1ccc(Cl)cc1,CSC(=O)[CH-]C(=O)c1ccc(Cl)cc1,331.7
H,O=CCC(=O)c1ccc(Cl)cc1,O=C[CH-]C(=O)c1ccc(Cl)cc1,330.4
2-oxopropyl,CC(=O)CC(=O)CC(=O)c1ccc(Cl)cc1,CC(=O)CC(=O)[CH-]C(=O)c1ccc(Cl)cc1,327.6
2-furyl,O=C(CC(=O)c1ccco1)c1ccc(Cl)cc1,O=C([CH-]C(=O)c1ccco1)c1ccc(Cl)cc1,334.1

Loss of hydrogen from the alcohol:

substituent,molecule,product,reaction enthalpy (kcal/mol)
H,CCC(=O)CO,CCC(=O)C=O + [H][H],23.6
allyl,C=CCC(O)C(=O)CC,C=CCC(=O)C(=O)CC + [H][H],19.7
isopropenyl,C=C(C)C(O)C(=O)CC,C=C(C)C(=O)C(=O)CC + [H][H],19.7
trifluoromethoxy,CCC(=O)C(O)OC(F)(F)F,CCC(=O)C(=O)OC(F)(F)F + [H][H],15.6
trimethylsilyl,CCC(=O)C(O)[Si](C)(C)C,CCC(=O)C(=O)[Si](C)(C)C + [H][H],24.1
mercapto,CCC(=O)C(O)S,CCC(=O)C(=O)S + [H][H],13.1
4-aminophenyl,CCC(=O)C(O)c1ccc(N)cc1,CCC(=O)C(=O)c1ccc(N)cc1 + [H][H],17.2